Tautomers (computed, gas phase, 298.15 K, from a machine-learned potential, ±1.5 kJ/mol)

| tautomer A | tautomer B | ΔH (A to B) (kJ/mol) | ΔG (A to B) (kJ/mol) | B at equilibrium (%) |
| --- | --- | --- | --- | --- |
| CCCOC(=O)CC=O | CCCOC(=O)C=CO | -14.9 | -11.0 | 99 |
| CCCOC(=O)CCN | CCCOC(O)=CCN | 93.0 | 96.0 | <1 |
| CCCOC(=O)CF | CCCOC(O)=CF | 110.2 | 112.4 | <1 |
| CCCOC(=O)CO | CCCOC(O)=CO | 116.7 | 112.9 | <1 |
| CCCOC(=O)CO | CCCOC(O)C=O | 77.9 | 77.9 | <1 |
| CCCOC(=O)CS | CCCOC(O)=CS | 100.1 | 96.4 | <1 |
| CCCOC(=O)CS | CCCOC(O)C=S | 115.7 | 116.7 | <1 |
| CCOC(=O)CC | CC=C(O)OCC | 115.5 | 114.5 | <1 |